## Reaction enthalpies from bond strengths, calculated (isolated molecules, 298.15 K, bond dissociation enthalpies in kJ/mol, ±2 kJ/mol)

O=C(O)c1cnc(Br)nc1 + [H][H] (hydrogen) → O=CO (formic acid) + Brc1ncccn1
Broken: C-C in O=C(O)c1cnc(Br)nc1 448.7, H-H in [H][H] (hydrogen) 435.4
Formed: C-H in O=CO (formic acid) 411.6, C-H in Brc1ncccn1 482.2
ΔH = 884.1 - 893.8 = -9.7 kJ/mol

O=C(O)c1cnc(C(=O)O)nc1 + CCl (chloromethane) → Cc1ncc(C(=O)O)cn1 + O=C(O)Cl
Broken: C-C in O=C(O)c1cnc(C(=O)O)nc1 410.4, C-Cl in CCl (chloromethane) 349.7
Formed: C-C in Cc1ncc(C(=O)O)cn1 433.7, C-Cl in O=C(O)Cl 352.0
ΔH = 760.1 - 785.7 = -25.6 kJ/mol

O=C(O)c1cnc(C2CC2)nc1 + O (water) → OC1CC1 (hydroxycyclopropane) + O=C(O)c1cncnc1
Broken: C-C in O=C(O)c1cnc(C2CC2)nc1 481.2, O-H in O (water) 496.4
Formed: C-O in OC1CC1 (hydroxycyclopropane) 429.6, C-H in O=C(O)c1cncnc1 457.4
ΔH = 977.6 - 887.0 = 90.6 kJ/mol